## Computed conformers of CP(C)[C@@H]1O[C@H]1NC[C@@H]1C[C@@H]2O[C@@H](S)NCC[C@H]2CS1 (isolated molecules, atoms numbered as in the SMILES, hydrogens last, ±0.4 kJ/mol)

conformer  shape                                                                                                                                                            energy above the lowest (kJ/mol)
1          C1-P2-C4-O5 164°; O5-C6-N7-C8 -74°; C6-N7-C8-C9 -168°; N7-C8-C9-C10 70°; O12-C13-S14-H37 -41°                                                                    0.0
2          C1-P2-C4-O5 -82°; O5-C6-N7-C8 -77°; C6-N7-C8-C9 -173°; N7-C8-C9-C10 -59°; O12-C13-S14-H37 171°                                                                   1.2
3          C1-P2-C4-O5 -78°; O5-C6-N7-C8 -76°; C6-N7-C8-C9 -174°; N7-C8-C9-C10 -59°; O12-C13-S14-H37 172°                                                                   1.3
4          C1-P2-C4-O5 40°; O5-C6-N7-C8 57°; C6-N7-C8-C9 -161°; N7-C8-C9-C10 69°; O12-C13-S14-H37 172°                                                                      1.3
5          C1-P2-C4-O5 175°; O5-C6-N7-C8 142°; C6-N7-C8-C9 54°; N7-C8-C9-C10 -178°; O12-C13-S14-H37 60°; C8 on C9 equatorial; O12 on C11 equatorial; C17 on C18 equatorial  14.8